## Calculated electron affinities of radicals (isolated molecules, 298.15 K, ±0.02 eV)

radical,anion,electron affinity (eV)
[C]#CCC(O)CN[N+](=O)[O-],[C-]#CCC(O)CN[N+](=O)[O-],3.825
C#CCC([O])CN[N+](=O)[O-],C#CCC([O-])CN[N+](=O)[O-],3.160
[C]#CCC(O)CON=O,[C-]#CCC(O)CON=O,3.540
C#CCC([O])CON=O,C#CCC([O-])CON=O,2.692
[C]#CCC(O)COS(C)(=O)=O,[C-]#CCC(O)COS(C)(=O)=O,3.635
C#CCC([O])COS(C)(=O)=O,C#CCC([O-])COS(C)(=O)=O,3.211
C#CCC(O)COS([CH2])(=O)=O,C#CCC(O)COS([CH2-])(=O)=O,2.855
[C]#CCC(O)Cc1ccccc1,[C-]#CCC(O)Cc1ccccc1,3.359
C#CCC([O])Cc1ccccc1,C#CCC([O-])Cc1ccccc1,2.463
C=CCC([O])CBr,C=CCC([O-])CBr,2.664
C=CCC([O])CC,C=CCC([O-])CC,2.145